# Calculated bond dissociation enthalpy by substituent (isolated molecules, 298.15 K, from a machine-learned potential, ±2 kJ/mol)

substituent: molecule, product, bond dissociation enthalpy (kJ/mol)
isopropyl: CC(C)c1ccc(P(C)C)[nH]1, CC(C)c1[c]cc(P(C)C)[nH]1 + [H], 496.1
carboxymethyl: CP(C)c1ccc(CC(=O)O)[nH]1, CP(C)c1c[c]c(CC(=O)O)[nH]1 + [H], 496.3
propargyl: C#CCc1ccc(P(C)C)[nH]1, C#CCc1[c]cc(P(C)C)[nH]1 + [H], 496.6
H: CP(C)c1ccc[nH]1, CP(C)c1c[c]c[nH]1 + [H], 496.8
methoxy: COc1ccc(P(C)C)[nH]1, COc1[c]cc(P(C)C)[nH]1 + [H], 499.3
bromo: CP(C)c1ccc(Br)[nH]1, CP(C)c1c[c]c(Br)[nH]1 + [H], 501.7
fluoro: CP(C)c1ccc(F)[nH]1, CP(C)c1c[c]c(F)[nH]1 + [H], 504.2

ethyl: CCCCCCCO, [CH2]CCCCC + [CH2]O, 360.0
hydroxymethyl: OCCCCCCO, [CH2]O + [CH2]CCCCO, 360.1
tert-butyl: CC(C)(C)CCCCCO, [CH2]CCCC(C)(C)C + [CH2]O, 360.5
methoxy: COCCCCCO, [CH2]CCCOC + [CH2]O, 361.4
carboxy: O=C(O)CCCCCO, [CH2]CCCC(=O)O + [CH2]O, 361.5
carbamoyl: NC(=O)CCCCCO, [CH2]CCCC(N)=O + [CH2]O, 364.2
methylsulfonyl: CS(=O)(=O)CCCCCO, [CH2]CCCS(C)(=O)=O + [CH2]O, 364.3
aminomethyl: NCCCCCCO, [CH2]CCCCN + [CH2]O, 370.6

formyl: CC(=O)OC(C=O)CP(C)C, CC(=O)OC([CH]P(C)C)C=O + [H], 400.5
2-hydroxyethyl: CC(=O)OC(CCO)CP(C)C, CC(=O)OC([CH]P(C)C)CCO + [H], 401.6
nitro: CC(=O)OC(CP(C)C)[N+](=O)[O-], CC(=O)OC([CH]P(C)C)[N+](=O)[O-] + [H], 402.3
H: CC(=O)OCCP(C)C, CC(=O)OC[CH]P(C)C + [H], 403.9
fluoro: CC(=O)OC(F)CP(C)C, CC(=O)OC(F)[CH]P(C)C + [H], 406.1
carboxymethyl: CC(=O)OC(CC(=O)O)CP(C)C, CC(=O)OC([CH]P(C)C)CC(=O)O + [H], 406.5